## Vibrations (computed, isolated molecules, harmonic)

### ON(Cc1cnccn1)C(F)(F)F, C6H6F3N3O

Frequencies (harmonic, cm-1): 25, 47, 77, 121, 187, 214, 266, 314, 341, 372, 411, 442, 470, 492, 582, 614, 630, 650, 724, 767, 841, 859, 863, 950, 972, 994, 1035, 1055, 1077, 1128, 1188, 1196, 1211, 1257, 1272, 1276, 1320, 1346, 1405, 1407, 1438, 1481, 1512, 1586, 1627, 3058, 3116, 3181, 3194, 3199, 3814
Zero-point energy: 82.3 kcal/mol
Entropy at 298.15 K (vibrations below 60 cm^-1 counted as 60): 440.4 J/(mol K)
Rotational constants (GHz): 2.137, 0.397, 0.383

### O/N=C(/B(O)O)c1cccnc1, C6H7BN2O3

Frequencies (harmonic, cm-1): 49, 57, 95, 158, 196, 243, 282, 312, 380, 400, 424, 476, 538, 543, 592, 617, 631, 660, 717, 722, 760, 823, 951, 962, 977, 1005, 1008, 1036, 1046, 1058, 1080, 1143, 1219, 1254, 1267, 1370, 1372, 1415, 1450, 1466, 1511, 1615, 1636, 1651, 3176, 3200, 3202, 3215, 3808, 3831, 3852
Zero-point energy: 87.8 kcal/mol
Entropy at 298.15 K (vibrations below 60 cm^-1 counted as 60): 428.1 J/(mol K)
Rotational constants (GHz): 1.543, 0.689, 0.510

### O/N=C(\B(O)O)c1cccnc1, C6H7BN2O3

Frequencies (harmonic, cm-1): 37, 56, 104, 151, 236, 286, 296, 325, 363, 408, 414, 435, 475, 537, 602, 628, 657, 699, 710, 723, 733, 822, 919, 949, 972, 1001, 1005, 1038, 1045, 1066, 1111, 1142, 1219, 1265, 1276, 1361, 1370, 1395, 1450, 1463, 1513, 1609, 1633, 1645, 3176, 3184, 3203, 3220, 3788, 3848, 3852
Zero-point energy: 87.8 kcal/mol
Entropy at 298.15 K (vibrations below 60 cm^-1 counted as 60): 425.8 J/(mol K)
Rotational constants (GHz): 1.802, 0.620, 0.486

### O/N=C(\Br)[C@H]1CCCS1, C5H8BrNOS

Frequencies (harmonic, cm-1): 46, 51, 131, 169, 203, 278, 333, 351, 424, 466, 505, 537, 574, 640, 703, 758, 871, 904, 924, 988, 1001, 1041, 1062, 1130, 1161, 1198, 1230, 1276, 1298, 1310, 1352, 1372, 1411, 1488, 1490, 1506, 1672, 3051, 3058, 3063, 3086, 3102, 3116, 3130, 3825
Zero-point energy: 81.9 kcal/mol
Entropy at 298.15 K (vibrations below 60 cm^-1 counted as 60): 411.5 J/(mol K)
Rotational constants (GHz): 1.644, 0.642, 0.570

### O/N=C(/C(F)F)[C@H]1CC[C@H]2CCSC[C@@H]21, C10H15F2NOS

Frequencies (harmonic, cm-1): 39, 52, 66, 92, 148, 166, 180, 199, 227, 278, 290, 320, 353, 391, 402, 413, 442, 466, 479, 566, 588, 600, 683, 706, 742, 762, 782, 815, 855, 900, 926, 962, 971, 990, 1003, 1036, 1048, 1074, 1084, 1088, 1108, 1138, 1145, 1151, 1168, 1208, 1224, 1250, 1262, 1268, 1288, 1313, 1313, 1333, 1338, 1352, 1354, 1365, 1376, 1394, 1400, 1414, 1460, 1470, 1475, 1485, 1494, 1510, 1712, 2970, 3022, 3030, 3038, 3045, 3052, 3066, 3072, 3072, 3101, 3106, 3107, 3132, 3140, 3837
Zero-point energy: 155.5 kcal/mol
Entropy at 298.15 K (vibrations below 60 cm^-1 counted as 60): 497.0 J/(mol K)
Rotational constants (GHz): 0.804, 0.367, 0.308

### O/N=C(/[C@H](O)c1ccncn1)n1cnc(OC(F)F)c1, C10H9F2N5O3

Frequencies (harmonic, cm-1): 11, 22, 36, 40, 56, 68, 106, 122, 180, 187, 236, 248, 269, 316, 338, 369, 378, 394, 433, 466, 475, 483, 543, 545, 604, 625, 642, 662, 691, 696, 707, 735, 754, 807, 818, 843, 846, 894, 983, 988, 1011, 1013, 1023, 1026, 1095, 1099, 1111, 1134, 1156, 1181, 1189, 1226, 1240, 1253, 1278, 1298, 1308, 1324, 1356, 1363, 1404, 1409, 1417, 1424, 1432, 1469, 1509, 1523, 1608, 1631, 1647, 1714, 3032, 3167, 3186, 3201, 3206, 3311, 3323, 3651, 3834
Zero-point energy: 129.2 kcal/mol
Entropy at 298.15 K (vibrations below 60 cm^-1 counted as 60): 563.2 J/(mol K)
Rotational constants (GHz): 0.422, 0.255, 0.191